Reaction enthalpies from bond strengths (calculated, isolated molecules, 298.15 K, bond dissociation enthalpies in kJ/mol, from a machine-learned potential, ±2 kJ/mol)

C=NC(=O)CCF + ClCl (chlorine) -> FCCl + C=NC(=O)CCl: ΔH -68.5 kJ/mol
  broken: C-C in C=NC(=O)CCF 361.2, Cl-Cl in ClCl (chlorine) 242.0
  formed: C-Cl in FCCl 355.1, C-Cl in C=NC(=O)CCl 316.6

CCC(O)C(=O)OCC(=O)O + CCl (chloromethane) -> CCOC(=O)C(O)CC + O=C(O)Cl: ΔH -6.4 kJ/mol
  broken: C-C in CCC(O)C(=O)OCC(=O)O 376.6, C-Cl in CCl (chloromethane) 349.7
  formed: C-C in CCOC(=O)C(O)CC 380.7, C-Cl in O=C(O)Cl 352.0